Calculated conformers of CN(CS(C)(=O)=O)c1cc(NCc2ccc[nH]2)ccn1 (gas phase, atoms numbered as in the SMILES, hydrogens last, ±0.004 eV)

conformer: shape | relative energy (eV)
1: C1-N2-C3-S4 -77°; N2-C3-S4-C5 -66°; C1-N2-C8-C9 -2°; C9-C10-N11-C12 16°; C10-N11-C12-C13 178° | 0.000
2: C1-N2-C3-S4 76°; N2-C3-S4-C5 66°; C1-N2-C8-C9 3°; C9-C10-N11-C12 -160°; C10-N11-C12-C13 -79° | 0.002
3: C1-N2-C3-S4 77°; N2-C3-S4-C5 63°; C1-N2-C8-C9 3°; C9-C10-N11-C12 -164°; C10-N11-C12-C13 179° | 0.018
4: C1-N2-C3-S4 76°; N2-C3-S4-C5 65°; C1-N2-C8-C9 3°; C9-C10-N11-C12 168°; C10-N11-C12-C13 -68° | 0.092